**Conformers (calculated, isolated molecules, atoms numbered as in the SMILES, hydrogens last, machine-learned potential, ±0.4 kJ/mol)**

C[C@]12OCS[C@H](CCO)[C@@H]1C[C@H](O)C[C@H]2O

conformer	shape	energy above the lowest (kJ/mol)
1	S5-C6-C7-C8 67°; C6-C7-C8-O9 62°; C7-C8-O9-H27 -97°; C11-C12-O13-H32 175°; C14-C15-O16-H36 169°; C1 on C2 axial; C15 on C2 equatorial; C7 on C6 axial; C11 on C10 equatorial; C1 on C2 axial; O3 on C2 equatorial; C6 on C10 equatorial; O13 on C12 equatorial; O16 on C15 axial; hydrogen bond O16-H···O3 2.17 Å	0.00
2	S5-C6-C7-C8 74°; C6-C7-C8-O9 -177°; C7-C8-O9-H27 174°; C11-C12-O13-H32 66°; C14-C15-O16-H36 169°; C1 on C2 axial; C15 on C2 equatorial; C7 on C6 axial; C11 on C10 equatorial; C1 on C2 axial; O3 on C2 equatorial; C6 on C10 equatorial; O13 on C12 equatorial; O16 on C15 axial; hydrogen bond O16-H···O3 2.15 Å	0.34
3	S5-C6-C7-C8 77°; C6-C7-C8-O9 -178°; C7-C8-O9-H27 71°; C11-C12-O13-H32 -66°; C14-C15-O16-H36 169°; C1 on C2 axial; C15 on C2 equatorial; C7 on C6 axial; C11 on C10 equatorial; C1 on C2 axial; O3 on C2 equatorial; C6 on C10 equatorial; O13 on C12 equatorial; O16 on C15 axial; hydrogen bond O16-H···O3 2.15 Å	3.72
4	S5-C6-C7-C8 174°; C6-C7-C8-O9 -53°; C7-C8-O9-H27 180°; C11-C12-O13-H32 175°; C14-C15-O16-H36 168°; C1 on C2 axial; C15 on C2 equatorial; C7 on C6 axial; C11 on C10 equatorial; C1 on C2 axial; O3 on C2 equatorial; C6 on C10 equatorial; O13 on C12 equatorial; O16 on C15 axial; hydrogen bond O16-H···O3 2.13 Å	8.82
5	S5-C6-C7-C8 -71°; C6-C7-C8-O9 54°; C7-C8-O9-H27 28°; C11-C12-O13-H32 176°; C14-C15-O16-H36 170°; C1 on C2 axial; C15 on C2 equatorial; C7 on C6 axial; C11 on C10 equatorial; C1 on C2 axial; O3 on C2 equatorial; C6 on C10 equatorial; O13 on C12 equatorial; O16 on C15 axial; hydrogen bond O16-H···O3 2.15 Å	15.18

C[C@]12OCS[C@H](CCO)[C@@H]1C[C@H](O)C[C@@H]2O

conformer	shape	energy above the lowest (kJ/mol)
1	S5-C6-C7-C8 77°; C6-C7-C8-O9 63°; C7-C8-O9-H27 70°; C11-C12-O13-H32 63°; C14-C15-O16-H36 -179°; C1 on C2 axial; C15 on C2 equatorial; C7 on C6 axial; C11 on C10 equatorial; C1 on C2 axial; O3 on C2 equatorial; C6 on C10 equatorial; O13 on C12 equatorial; O16 on C15 equatorial	0.00
2	S5-C6-C7-C8 74°; C6-C7-C8-O9 -178°; C7-C8-O9-H27 176°; C11-C12-O13-H32 -179°; C14-C15-O16-H36 -177°; C1 on C2 axial; C15 on C2 equatorial; C7 on C6 axial; C11 on C10 equatorial; C1 on C2 axial; O3 on C2 equatorial; C6 on C10 equatorial; O13 on C12 equatorial; O16 on C15 equatorial	1.78
3	S5-C6-C7-C8 156°; C6-C7-C8-O9 -52°; C7-C8-O9-H27 -66°; C11-C12-O13-H32 61°; C14-C15-O16-H36 -179°; C1 on C2 axial; C15 on C2 equatorial; C7 on C6 axial; C11 on C10 equatorial; C1 on C2 axial; O3 on C2 equatorial; C6 on C10 equatorial; O13 on C12 equatorial; O16 on C15 equatorial	11.63
4	S5-C6-C7-C8 177°; C6-C7-C8-O9 -161°; C7-C8-O9-H27 -66°; C11-C12-O13-H32 -179°; C14-C15-O16-H36 -179°; C1 on C2 axial; C15 on C2 equatorial; C7 on C6 axial; C11 on C10 equatorial; C1 on C2 axial; O3 on C2 equatorial; C6 on C10 equatorial; O13 on C12 equatorial; O16 on C15 equatorial	15.63

C[C@]12ONC[C@H]1CC[C@H]([Si](C)(C)C)[C@H]2Cl

conformer	shape	energy above the lowest (kJ/mol)
1	C8-C9-Si10-C11 34°; C1 on C2 equatorial; O3 on C2 axial; C5 on C6 equatorial; Si10 on C9 equatorial; Cl15 on C14 equatorial	0.00
2	C8-C9-Si10-C11 41°	1.77
3	C8-C9-Si10-C11 -53°	4.10
4	C8-C9-Si10-C11 180°	11.99

C[C@]12ONC[C@H]1CC[C@H]([Si](C)(C)C)[C@@H]2Cl

conformer	shape	energy above the lowest (kJ/mol)
1	C8-C9-Si10-C11 -164°; C1 on C2 equatorial; O3 on C2 axial; C5 on C6 equatorial; Si10 on C9 equatorial; Cl15 on C14 axial	0.00
2	C8-C9-Si10-C11 -49°	1.46
3	C8-C9-Si10-C11 -175°	12.17
4	C8-C9-Si10-C11 -80°	20.35